Enthalpies of homolysis, computed (gas phase, 298.15 K, from a machine-learned potential, ±0.5 kcal/mol)

CC(=O)C1CCC(=O)C([N+](=O)[O-])C1

| bond | radicals formed | enthalpy of homolysis (kcal/mol) |
| --- | --- | --- |
| C-N | CC(=O)C1C[CH]C(=O)CC1 + O=[N+][O-] | 51.2 |
| C-C | C[C]=O (acetyl radical) + O=C1CC[CH]CC1[N+](=O)[O-] | 81.9 |
| C-C | [CH3] (methyl radical) + O=[C]C1CCC(=O)C([N+](=O)[O-])C1 | 85.3 |
| C-H | CC(=O)[C]1CCC(=O)C([N+](=O)[O-])C1 + [H] (hydrogen atom) | 90.8 |
| C-H | CC(=O)C1C[CH]C(=O)C([N+](=O)[O-])C1 + [H] (hydrogen atom) | 90.8 |
| C-H | CC(=O)C1CCC(=O)[C]([N+](=O)[O-])C1 + [H] (hydrogen atom) | 94.1 |
| C-H | [CH2]C(=O)C1CCC(=O)C([N+](=O)[O-])C1 + [H] (hydrogen atom) | 96.9 |
| C-H | CC(=O)C1[CH]CC(=O)C([N+](=O)[O-])C1 + [H] (hydrogen atom) | 98.2 |
| C-H | CC(=O)C1[CH]C([N+](=O)[O-])C(=O)CC1 + [H] (hydrogen atom) | 99.7 |

CC(=O)C1CCC(=O)C(c2ccccc2)C1

| bond | radicals formed | enthalpy of homolysis (kcal/mol) |
| --- | --- | --- |
| C-C | C[C]=O (acetyl radical) + O=C1CC[CH]CC1c1ccccc1 | 82.2 |
| C-H | CC(=O)C1CCC(=O)[C](c2ccccc2)C1 + [H] (hydrogen atom) | 83.6 |
| C-C | [CH3] (methyl radical) + O=[C]C1CCC(=O)C(c2ccccc2)C1 | 84.4 |
| C-H | CC(=O)[C]1CCC(=O)C(c2ccccc2)C1 + [H] (hydrogen atom) | 89.5 |
| C-H | CC(=O)C1C[CH]C(=O)C(c2ccccc2)C1 + [H] (hydrogen atom) | 90.8 |
| C-C | CC(=O)C1C[CH]C(=O)CC1 + [c]1ccccc1 (phenyl radical) | 94.3 |
| C-H | [CH2]C(=O)C1CCC(=O)C(c2ccccc2)C1 + [H] (hydrogen atom) | 96.3 |
| C-H | CC(=O)C1[CH]C(c2ccccc2)C(=O)CC1 + [H] (hydrogen atom) | 98.2 |
| C-H | CC(=O)C1[CH]CC(=O)C(c2ccccc2)C1 + [H] (hydrogen atom) | 98.3 |
| C-H | CC(=O)C1CCC(=O)C(c2[c]cccc2)C1 + [H] (hydrogen atom) | 111.6 |
| C-H | CC(=O)C1CCC(=O)C(c2c[c]ccc2)C1 + [H] (hydrogen atom) | 112.6 |
| C-H | CC(=O)C1CCC(=O)C(c2cc[c]cc2)C1 + [H] (hydrogen atom) | 112.9 |

CC(=O)C1CCC(=O)CC1

| bond | radicals formed | enthalpy of homolysis (kcal/mol) |
| --- | --- | --- |
| C-C | C[C]=O (acetyl radical) + O=C1CC[CH]CC1 | 82.0 |
| C-C | [CH3] (methyl radical) + O=[C]C1CCC(=O)CC1 | 84.1 |
| C-H | CC(=O)[C]1CCC(=O)CC1 + [H] (hydrogen atom) | 89.6 |
| C-H | CC(=O)C1C[CH]C(=O)CC1 + [H] (hydrogen atom) | 92.6 |
| C-H | [CH2]C(=O)C1CCC(=O)CC1 + [H] (hydrogen atom) | 96.1 |
| C-H | CC(=O)C1[CH]CC(=O)CC1 + [H] (hydrogen atom) | 99.2 |

CC(=O)C1CCCCC1=O

| bond | radicals formed | enthalpy of homolysis (kcal/mol) |
| --- | --- | --- |
| C-C | C[C]=O (acetyl radical) + O=C1[CH]CCCC1 | 73.9 |
| C-C | [CH3] (methyl radical) + O=[C]C1CCCCC1=O | 84.9 |
| C-H | CC(=O)[C]1CCCCC1=O + [H] (hydrogen atom) | 87.7 |
| C-H | CC(=O)C1CCC[CH]C1=O + [H] (hydrogen atom) | 90.7 |
| C-H | [CH2]C(=O)C1CCCCC1=O + [H] (hydrogen atom) | 96.4 |
| C-H | CC(=O)C1[CH]CCCC1=O + [H] (hydrogen atom) | 98.4 |
| C-H | CC(=O)C1CC[CH]CC1=O + [H] (hydrogen atom) | 99.0 |
| C-H | CC(=O)C1C[CH]CCC1=O + [H] (hydrogen atom) | 99.4 |

CC(=O)NC1CC(Br)CCC1=O

| bond | radicals formed | enthalpy of homolysis (kcal/mol) |
| --- | --- | --- |
| C-Br | CC(=O)NC1C[CH]CCC1=O + [Br] (bromine atom) | 70.9 |
| C-H | CC(=O)N[C]1CC(Br)CCC1=O + [H] (hydrogen atom) | 81.2 |
| C-C | [CH3] (methyl radical) + O=[C]NC1CC(Br)CCC1=O | 89.1 |
| C-N | CC([NH])=O + O=C1[CH]CC(Br)CC1 | 90.6 |
| C-H | CC(=O)NC1CC(Br)C[CH]C1=O + [H] (hydrogen atom) | 93.2 |
| C-H | CC(=O)NC1CC(Br)[CH]CC1=O + [H] (hydrogen atom) | 96.4 |
| C-H | CC(=O)NC1[CH]C(Br)CCC1=O + [H] (hydrogen atom) | 97.6 |
| C-N | C[C]=O (acetyl radical) + [NH]C1CC(Br)CCC1=O | 97.7 |
| C-H | CC(=O)NC1C[C](Br)CCC1=O + [H] (hydrogen atom) | 97.9 |
| C-H | [CH2]C(=O)NC1CC(Br)CCC1=O + [H] (hydrogen atom) | 98.4 |
| N-H | CC(=O)[N]C1CC(Br)CCC1=O + [H] (hydrogen atom) | 108.9 |